Calculated conformers (isolated molecules, atoms numbered as in the SMILES, hydrogens last, from a machine-learned potential, ±0.4 kJ/mol)

**CS(=O)(=O)COC(=O)OCC#N**

conformer: shape, relative energy (kJ/mol)
1: C1-S2-C5-O6 -65°; S2-C5-O6-C7 -95°; C5-O6-C7-O8 -11°; O6-C7-O9-C10 178°; C7-O9-C10-C11 -77°, 0.00
2: C1-S2-C5-O6 67°; S2-C5-O6-C7 -96°; C5-O6-C7-O8 -1°; O6-C7-O9-C10 -175°; C7-O9-C10-C11 72°, 0.77
3: C1-S2-C5-O6 64°; S2-C5-O6-C7 95°; C5-O6-C7-O8 12°; O6-C7-O9-C10 -179°; C7-O9-C10-C11 178°, 1.41
4: C1-S2-C5-O6 -110°; S2-C5-O6-C7 73°; C5-O6-C7-O8 5°; O6-C7-O9-C10 180°; C7-O9-C10-C11 77°, 1.49

**CS(=O)(=O)COC(=O)OCC1CCC1**

1: C1-S2-C5-O6 -109°; S2-C5-O6-C7 73°; C5-O6-C7-O8 7°; O6-C7-O9-C10 174°; C7-O9-C10-C11 -78°, 0.00
2: C1-S2-C5-O6 -63°; S2-C5-O6-C7 -97°; C5-O6-C7-O8 -11°; O6-C7-O9-C10 179°; C7-O9-C10-C11 179°, 0.46
3: C1-S2-C5-O6 -61°; S2-C5-O6-C7 -98°; C5-O6-C7-O8 -10°; O6-C7-O9-C10 180°; C7-O9-C10-C11 -176°, 0.72
4: C1-S2-C5-O6 71°; S2-C5-O6-C7 -95°; C5-O6-C7-O8 2°; O6-C7-O9-C10 -179°; C7-O9-C10-C11 -178°, 0.83
5: C1-S2-C5-O6 -108°; S2-C5-O6-C7 74°; C5-O6-C7-O8 5°; O6-C7-O9-C10 178°; C7-O9-C10-C11 -177°, 1.05

**CS(=O)(=O)COC(=O)OCCC(=O)O**

1: C1-S2-C5-O6 69°; S2-C5-O6-C7 -100°; C5-O6-C7-O8 3°; O6-C7-O9-C10 -5°; C7-O9-C10-C11 -92°; hydrogen bond O14-H···O4 1.88 Å, 0.00
2: C1-S2-C5-O6 -65°; S2-C5-O6-C7 -120°; C5-O6-C7-O8 1°; O6-C7-O9-C10 -5°; C7-O9-C10-C11 -92°; hydrogen bond O14-H···O3 1.87 Å, 8.32
3: C1-S2-C5-O6 64°; S2-C5-O6-C7 91°; C5-O6-C7-O8 16°; O6-C7-O9-C10 178°; C7-O9-C10-C11 -78°, 9.73
4: C1-S2-C5-O6 107°; S2-C5-O6-C7 -75°; C5-O6-C7-O8 -4°; O6-C7-O9-C10 -179°; C7-O9-C10-C11 175°, 14.27
5: C1-S2-C5-O6 -57°; S2-C5-O6-C7 -171°; C5-O6-C7-O8 0°; O6-C7-O9-C10 180°; C7-O9-C10-C11 179°, 18.72

**CS(=O)(=O)COC(=O)OCCN**

1: C1-S2-C5-O6 64°; S2-C5-O6-C7 -98°; C5-O6-C7-O8 -1°; O6-C7-O9-C10 -171°; C7-O9-C10-C11 94°, 0.00
2: C1-S2-C5-O6 70°; S2-C5-O6-C7 -96°; C5-O6-C7-O8 -4°; O6-C7-O9-C10 -20°; C7-O9-C10-C11 -87°, 0.50
3: C1-S2-C5-O6 -62°; S2-C5-O6-C7 -98°; C5-O6-C7-O8 -10°; O6-C7-O9-C10 178°; C7-O9-C10-C11 -177°, 3.63
4: C1-S2-C5-O6 108°; S2-C5-O6-C7 -75°; C5-O6-C7-O8 -4°; O6-C7-O9-C10 -179°; C7-O9-C10-C11 174°, 4.89
5: C1-S2-C5-O6 -62°; S2-C5-O6-C7 -98°; C5-O6-C7-O8 -11°; O6-C7-O9-C10 178°; C7-O9-C10-C11 -85°, 5.96

**CS(=O)(=O)COC(=O)OCCc1ccccc1**

1: C1-S2-C5-O6 76°; S2-C5-O6-C7 -91°; C5-O6-C7-O8 2°; O6-C7-O9-C10 -170°; C7-O9-C10-C11 111°, 0.00
2: C1-S2-C5-O6 -62°; S2-C5-O6-C7 -94°; C5-O6-C7-O8 -12°; O6-C7-O9-C10 -178°; C7-O9-C10-C11 80°, 8.28
3: C1-S2-C5-O6 62°; S2-C5-O6-C7 97°; C5-O6-C7-O8 10°; O6-C7-O9-C10 -178°; C7-O9-C10-C11 81°, 9.72
4: C1-S2-C5-O6 107°; S2-C5-O6-C7 -75°; C5-O6-C7-O8 -3°; O6-C7-O9-C10 -180°; C7-O9-C10-C11 -173°, 12.45
5: C1-S2-C5-O6 75°; S2-C5-O6-C7 -94°; C5-O6-C7-O8 4°; O6-C7-O9-C10 -180°; C7-O9-C10-C11 -168°, 12.52

**CS(=O)(=O)COC(=O)OCc1cccs1**

1: C1-S2-C5-O6 -62°; S2-C5-O6-C7 97°; C5-O6-C7-O8 3°; O6-C7-O9-C10 171°; C7-O9-C10-C11 -76°, 0.00
2: C1-S2-C5-O6 -62°; S2-C5-O6-C7 -97°; C5-O6-C7-O8 -11°; O6-C7-O9-C10 176°; C7-O9-C10-C11 -81°, 1.46
3: C1-S2-C5-O6 86°; S2-C5-O6-C7 -87°; C5-O6-C7-O8 1°; O6-C7-O9-C10 177°; C7-O9-C10-C11 -82°, 4.07
4: C1-S2-C5-O6 -63°; S2-C5-O6-C7 -96°; C5-O6-C7-O8 -12°; O6-C7-O9-C10 179°; C7-O9-C10-C11 -179°, 5.50